Electron affinities of radicals, computed (gas phase, 298.15 K, ±0.5 kcal/mol)

radical	anion	electron affinity (kcal/mol)
NCCC(F)C(=O)[N]CBr	NCCC(F)C(=O)[N-]CBr	85.6